**Electron affinities of radicals (calculated, gas phase, 298.15 K, ±0.6 kcal/mol)**

radical: anion | electron affinity (kcal/mol)
CCc1cccc(CCC[NH])c1: CCc1cccc(CCC[NH-])c1 | 23.9
CCc1cccc(C[CH]C(N)=O)c1: CCc1cccc(C[CH-]C(N)=O)c1 | 38.6
CCc1cccc(C[CH]C(C)=O)c1: CCc1cccc(C[CH-]C(C)=O)c1 | 44.9
[CH2]C(=O)CCc1cccc(CC)c1: [CH2-]C(=O)CCc1cccc(CC)c1 | 48.0
CCc1cccc(CCC([NH])=O)c1: CCc1cccc(CCC([NH-])=O)c1 | 68.6